## Calculated vibrations (gas phase, harmonic)

### O[C@@H]1C[C@@H](C[C@@H]2CCCNCC2)N[C@@H]2CCCCC[C@@H]12, C17H32N2O

Harmonic vibrations (cm^-1): 22, 29, 51, 82, 95, 112, 152, 169, 181, 195, 222, 246, 261, 269, 292, 306, 320, 346, 361, 380, 389, 424, 442, 449, 477, 500, 523, 538, 555, 570, 580, 636, 720, 724, 752, 759, 800, 825, 836, 838, 856, 860, 876, 907, 909, 912, 932, 956, 964, 969, 997, 1014, 1028, 1034, 1044, 1052, 1055, 1075, 1095, 1098, 1100, 1110, 1120, 1131, 1139, 1150, 1164, 1174, 1189, 1201, 1212, 1218, 1228, 1238, 1244, 1268, 1269, 1281, 1291, 1301, 1305, 1309, 1318, 1328, 1336, 1336, 1345, 1355, 1357, 1369, 1374, 1375, 1381, 1391, 1393, 1394, 1396, 1398, 1407, 1410, 1416, 1418, 1423, 1458, 1472, 1474, 1482, 1486, 1488, 1490, 1493, 1496, 1497, 1501, 1504, 1508, 1511, 1522, 2942, 2954, 2965, 2967, 3003, 3008, 3011, 3015, 3015, 3021, 3025, 3028, 3030, 3031, 3033, 3040, 3053, 3055, 3058, 3058, 3065, 3065, 3067, 3071, 3073, 3074, 3079, 3080, 3100, 3519, 3559, 3706
Zero-point energy: 1272.7 kJ/mol
Entropy at 298.15 K (vibrations below 60 cm^-1 counted as 60): 579.9 J/(mol K)
Rotational constants (GHz): 0.618, 0.161, 0.145

### O[C@@H]1C[C@@H](C[C@@H]2CCCNCC2)N[C@H]2CCCCC[C@H]12, C17H32N2O

Harmonic vibrations (cm^-1): 31, 36, 44, 75, 104, 124, 139, 167, 176, 197, 217, 231, 235, 274, 284, 300, 324, 338, 354, 368, 371, 409, 427, 449, 465, 475, 495, 530, 542, 561, 578, 617, 715, 751, 777, 784, 803, 827, 832, 842, 854, 877, 883, 888, 905, 920, 932, 956, 966, 973, 982, 1015, 1025, 1043, 1046, 1058, 1063, 1077, 1092, 1096, 1110, 1122, 1129, 1134, 1145, 1153, 1166, 1181, 1194, 1200, 1208, 1215, 1218, 1239, 1253, 1258, 1267, 1278, 1288, 1293, 1295, 1311, 1323, 1328, 1331, 1341, 1353, 1362, 1372, 1376, 1377, 1382, 1384, 1389, 1390, 1394, 1395, 1398, 1404, 1412, 1418, 1431, 1434, 1438, 1468, 1476, 1479, 1485, 1488, 1489, 1491, 1493, 1496, 1503, 1504, 1509, 1511, 1517, 2932, 2938, 2946, 2954, 2970, 2987, 3000, 3013, 3014, 3015, 3016, 3020, 3020, 3026, 3034, 3040, 3042, 3044, 3058, 3060, 3062, 3062, 3067, 3069, 3072, 3078, 3078, 3088, 3093, 3502, 3554, 3833
Zero-point energy: 1271.6 kJ/mol
Entropy at 298.15 K (vibrations below 60 cm^-1 counted as 60): 583.6 J/(mol K)
Rotational constants (GHz): 0.639, 0.165, 0.139